Distorted molecules: calculated positions (Å) and forces (eV/Å, ±0.009); atoms in the order of the SMILES, hydrogens last

OCC/C(CCl)=N/O:

Energy above the relaxed shape: 0.316 eV

O1: at (-1.690, 1.865, -0.155); force (-0.915, 0.626, 1.545)
C2: at (-0.710, 1.662, 0.839); force (1.024, 0.833, -0.118)
C3: at (-0.363, 0.207, 1.029); force (-1.155, 0.089, -1.189)
C4: at (0.222, -0.475, -0.188); force (-0.521, -0.555, 3.417)
C5: at (0.677, -1.865, 0.016); force (1.077, -1.136, -2.072)
Cl6: at (2.271, -1.912, 0.857); force (-0.400, 0.107, -0.014)
N7: at (0.262, 0.180, -1.232); force (0.624, 0.865, -3.295)
O8: at (0.850, -0.581, -2.290); force (-0.055, 1.470, -1.222)
H9: at (-1.346, 1.582, -0.980); force (0.710, -0.435, -0.958)
H10: at (-1.030, 2.124, 1.793); force (-0.309, -0.430, -0.601)
H11: at (0.223, 2.214, 0.589); force (-0.395, -0.258, -0.061)
H12: at (-1.271, -0.321, 1.307); force (-0.209, -0.245, 0.032)
H13: at (0.302, 0.101, 1.828); force (1.191, -0.198, 1.285)
H14: at (-0.035, -2.424, 0.592); force (-0.164, -0.206, 0.355)
H15: at (0.858, -2.367, -0.986); force (-0.346, 0.568, 1.412)
H16: at (0.889, 0.071, -3.049); force (-0.157, -1.095, 1.483)

C=CCC(=S)Cc1ccccc1:

Energy above the relaxed shape: 2.121 eV

C1: at (1.528, -2.679, -1.017); force (-3.926, -0.036, 0.432)
C2: at (0.218, -2.888, -0.604); force (2.429, 2.569, -1.052)
C3: at (-0.863, -1.773, -0.677); force (1.322, -1.357, -1.540)
C4: at (-1.291, -1.370, 0.678); force (5.561, 1.613, -1.927)
S5: at (-2.616, -1.773, 1.239); force (-6.369, -1.799, 2.802)
C6: at (-0.273, -0.585, 1.457); force (-1.096, 2.766, 0.319)
C7: at (-0.069, 0.806, 0.836); force (0.917, 2.598, -2.861)
C8: at (1.200, 1.172, 0.104); force (-3.237, -4.205, 3.403)
C9: at (1.317, 2.324, -0.545); force (-0.770, 2.529, -0.352)
C10: at (0.253, 3.238, -0.532); force (-0.323, 0.650, -0.132)
C11: at (-1.003, 2.960, 0.106); force (6.422, -1.545, -1.853)
C12: at (-1.172, 1.808, 0.733); force (5.223, -4.433, 0.412)
H13: at (1.816, -1.843, -1.600); force (-0.019, 1.067, -0.120)
H14: at (2.249, -3.416, -0.983); force (1.206, -1.653, 0.361)
H15: at (-0.062, -3.798, -0.148); force (-0.265, -0.889, 0.526)
H16: at (-1.689, -2.202, -1.244); force (-0.207, 0.192, 0.184)
H17: at (-0.464, -0.933, -1.257); force (0.048, -0.063, 0.246)
H18: at (0.678, -1.048, 1.458); force (0.871, -0.750, 0.328)
H19: at (-0.684, -0.336, 2.458); force (0.486, -0.860, -0.345)
H20: at (1.989, 0.423, 0.143); force (0.016, 0.223, -0.059)
H21: at (2.266, 2.576, -0.956); force (0.362, 0.328, -0.549)
H22: at (0.436, 4.214, -1.021); force (-0.429, -0.659, 0.355)
H23: at (-1.693, 3.620, 0.070); force (-4.599, 4.391, -0.279)
H24: at (-1.993, 1.477, 1.187); force (-3.623, -0.675, 1.701)